Computed positions (Å) and forces (meV/Å, ±9), a distorted molecule. Atoms in the order of the SMILES, hydrogens last

CC(=O)N[C@H]1COO1:

Energy above the relaxed shape: 2663 meV

Positions:
C1 -1.113 -0.464 2.432
C2 -0.798 0.345 1.192
O3 -1.256 1.495 0.820
N4 -0.020 -0.226 0.118
C5 0.107 0.447 -1.136
C6 1.561 0.122 -1.765
O7 0.968 -0.314 -2.953
O8 -0.339 -0.508 -2.238
H9 -1.691 -1.265 2.077
H10 -1.646 0.111 2.920
H11 -0.173 -0.849 2.748
H12 0.331 -1.009 0.396
H13 -0.311 1.505 -1.000
H14 2.208 -0.554 -1.361
H15 2.103 0.971 -2.024

Forces:
C1 5120 -3338 -6653
C2 -690 3943 -5628
O3 601 -3370 3276
N4 -4390 6268 1473
C5 2897 -2535 357
C6 -3038 3145 -716
O7 -1186 -887 -425
O8 -401 1251 258
H9 -806 -1254 -370
H10 -4518 5185 5762
H11 443 -106 1191
H12 3204 -6008 619
H13 483 -1802 -837
H14 1104 -2219 1797
H15 1176 1729 -103